Bond dissociation enthalpies (computed, isolated molecules, 298.15 K, machine-learned potential, ±1.9 kJ/mol)

COC1CCCS1

bond  radicals formed      bond dissociation enthalpy (kJ/mol)
C-O   [CH3] + [O]C1CCCS1   336
C-O   C[O] + [CH]1CCCS1    339
C-H   [CH2]OC1CCCS1 + [H]  406
C-H   CO[C]1CCCS1 + [H]    392
C-H   COC1[CH]CCS1 + [H]   417
C-H   COC1C[CH]CS1 + [H]   413
C-H   COC1CC[CH]S1 + [H]   386

COC1CCCSCC1

bond  radicals formed        bond dissociation enthalpy (kJ/mol)
C-O   [CH3] + [O]C1CCCSCC1   343
C-O   C[O] + [CH]1CCCSCC1    348
C-H   [CH2]OC1CCCSCC1 + [H]  398
C-H   CO[C]1CCCSCC1 + [H]    392
C-H   COC1[CH]CCSCC1 + [H]   401
C-H   COC1C[CH]CSCC1 + [H]   400
C-H   COC1CC[CH]SCC1 + [H]   379
C-H   COC1C[CH]SCCC1 + [H]   380
C-H   COC1[CH]CSCCC1 + [H]   404